A distorted molecule, calculated positions (Å) and forces (kcal/mol/Å, ±0.2). Atoms in the order of the SMILES, hydrogens last

# C=C[C@H]1COC(=O)[C@H]1c1ccncc1

Energy above the relaxed shape: 117.6 kcal/mol

atom x y z Fx Fy Fz
C1 -0.449 -2.922 -1.311 115.9 167.2 -11.2
C2 0.073 -1.682 -0.729 -22.8 -93.7 -14.3
C3 -0.202 -1.198 0.643 -108.1 -192.5 38.0
C4 0.811 -1.413 1.704 34.2 169.6 -27.1
O5 0.318 -0.497 2.774 18.2 -12.1 -56.5
C6 -0.590 0.384 2.197 -36.7 -51.8 90.7
O7 -1.184 0.979 3.042 -17.6 47.7 -19.0
C8 -0.970 0.016 0.786 -26.9 20.2 13.1
C9 -0.357 0.934 -0.111 86.8 95.5 77.6
C10 0.794 1.781 0.229 9.2 -85.4 88.8
C11 1.468 2.541 -0.659 -9.4 27.5 49.5
N12 0.951 2.872 -1.799 -71.1 -23.5 -101.3
C13 -0.228 2.211 -2.195 84.7 -22.2 187.9
C14 -0.898 1.268 -1.216 24.1 93.3 -185.5
H15 -0.041 -3.063 -2.302 -5.3 -10.9 -0.8
H16 -1.068 -3.596 -0.909 -54.0 -44.9 40.3
H17 0.894 -1.065 -1.109 -9.4 -15.0 -25.7
H18 -1.046 -2.032 1.189 38.3 38.3 -43.5
H19 1.708 -0.874 1.272 1.2 -26.0 22.0
H20 0.993 -2.271 2.187 11.5 -78.9 20.0
H21 -2.108 -0.115 0.498 52.6 8.6 28.1
H22 1.300 1.634 1.299 -27.6 7.7 -53.3
H23 2.261 3.155 -0.255 11.6 -3.3 -8.9
H24 -0.506 2.371 -3.124 -39.9 18.2 -94.1
H25 -1.671 0.803 -1.682 -59.5 -33.5 -14.7